Enthalpies of isomers, computed (isolated molecules, 298.15 K, ±0.2 kcal/mol)

**C5H6F4O**

isomer: enthalpy above the lowest of these (kcal/mol)
- FCC/C=C\OC(F)(F)F: 0.0
- FCC/C=C/OC(F)(F)F: 0.8

**C6H9Br**

- C=C(C)C/C=C\Br: 0.0
- C=C(C)C/C=C/Br: 0.7

**C6H8F4**

- F[C@H]1CC[C@H](C(F)(F)F)C1: 0.0
- F[C@H]1CC[C@@H](C(F)(F)F)C1: 0.9